Calculated reaction enthalpies from bond strengths (isolated molecules, 298.15 K, bond dissociation enthalpies in kcal/mol, machine-learned potential, ±0.6 kcal/mol)

O=C(O)C(F)Cc1ccccc1 + chlorine, ClCl → chloromethylbenzene, ClCc1ccccc1 + O=C(O)C(F)Cl; broken C-C in O=C(O)C(F)Cc1ccccc1 73.6, Cl-Cl in chlorine, ClCl 57.8; formed C-Cl in chloromethylbenzene, ClCc1ccccc1 71.6, C-Cl in O=C(O)C(F)Cl 74.3; ΔH 131.4 - 145.9 = -14.5 kcal/mol

O=C1CC(Cl)CCN1S + chloromethane, CCl → CSN1CCC(Cl)CC1=O + hydrogen chloride, Cl; broken S-H in O=C1CC(Cl)CCN1S 76.1, C-Cl in chloromethane, CCl 83.6; formed S-C in CSN1CCC(Cl)CC1=O 66.4, H-Cl in hydrogen chloride, Cl 103.0; ΔH 159.7 - 169.4 = -9.7 kcal/mol

CC(C)(C)N1CCC(N)CC1=O + hydrogen peroxide, OO → NC1CCN(O)C(=O)C1 + tert-butanol, CC(C)(C)O; broken N-C in CC(C)(C)N1CCC(N)CC1=O 85.7, O-O in hydrogen peroxide, OO 50.1; formed N-O in NC1CCN(O)C(=O)C1 71.7, C-O in tert-butanol, CC(C)(C)O 96.1; ΔH 135.8 - 167.8 = -32.0 kcal/mol

FC(F)(F)c1ncc[nH]1 + bromine, BrBr → FC(F)(F)c1ncc(Br)[nH]1 + hydrogen bromide, Br; broken C-H in FC(F)(F)c1ncc[nH]1 121.0, Br-Br in bromine, BrBr 46.0; formed C-Br in FC(F)(F)c1ncc(Br)[nH]1 86.2, H-Br in hydrogen bromide, Br 87.2; ΔH 167.0 - 173.4 = -6.4 kcal/mol